Enthalpies of isomers, computed (gas phase, 298.15 K)

**C19H31NO2 (±0.3 kcal/mol)**

isomer: relative enthalpy (kcal/mol)
O=C(N/C=C\[C@@H]1CCCC[C@H]1OC1CCCC1)C1CCCC1: 0.0
O=C(N/C=C/[C@@H]1CCCC[C@H]1OC1CCCC1)C1CCCC1: 4.9
O=C(N/C=C\[C@@H]1CCCC[C@@H]1OC1CCCC1)C1CCCC1: 5.6
O=C(N/C=C/[C@@H]1CCCC[C@@H]1OC1CCCC1)C1CCCC1: 7.4

**C12H13NO2 (±0.7 kcal/mol)**

Cc1ccc([C@@H]2C(=O)NC(=O)[C@H]2C)cc1: 0.0
C[C@@H]1C(=O)NC(=O)[C@H]1Cc1ccccc1: 0.0
NC(=O)[C@@H]1CC[C@H](c2ccccc2)C1=O: 11.1
Nc1ccc([C@@H]2CC[C@H](C=O)C2=O)cc1: 31.7
CC(=O)[C@@H]1NC(=O)[C@H]1Cc1ccccc1: 32.8
C=C(C)[C@@H]1NC(=O)[C@H]1Oc1ccccc1: 56.6
C=C[C@@H]1C(=O)N[C@H]1c1ccc(OC)cc1: 58.6
CC#CN[C@@H](Cc1ccccc1)C(=O)O: 59.1
CC#CN[C@@H](C(=O)O)c1ccc(C)cc1: 59.5
C#CC[C@@H](NCc1ccccc1)C(=O)O: 61.1
C#CCN[C@@H](Cc1ccccc1)C(=O)O: 61.8
C#CCOC(=O)[C@@H](N)Cc1ccccc1: 67.0

**C9H15NO (±0.2 kcal/mol)**

C=CC[C@@H](C=C)N/C=C\CO: 0.0
C=CC[C@@H](C=C)N/C=C/CO: 1.1

**C13H22O2S (±0.3 kcal/mol)**

CCO[C@H]1CC[C@H](C[C@@]2(C(C)=O)CS2)CC1: 0.0
CCO[C@H]1CC[C@@H](C[C@@]2(C(C)=O)CS2)CC1: 0.4